A relaxed molecule: computed positions (Å); atoms in no particular order

26
C11H11FN2O
C 2.551 0.918 -2.570
H 2.955 0.180 -0.606
C 2.187 0.483 -1.306
H -0.542 1.549 -3.814
H 3.590 0.955 -2.863
H 0.028 -1.725 4.552
C 0.844 0.427 -0.925
C -0.135 0.814 -1.836
C -1.300 -0.686 1.768
C 1.929 1.750 -4.789
C 0.504 -0.036 0.468
N 2.232 2.109 -5.848
N -0.922 -0.240 0.644
H -1.481 -0.780 4.542
C 1.561 1.305 -3.477
C -0.873 -1.493 3.995
H 0.863 0.705 1.190
C 0.218 1.252 -3.106
H -2.934 -2.034 2.169
H -3.284 -0.676 1.068
H 1.053 -0.957 0.687
C -2.759 -0.977 1.969
O -0.418 -0.935 2.759
H -1.171 0.760 -1.542
F -3.262 -0.257 3.042
H -1.435 -2.410 3.830

Bonds of each atom but hydrogen, with their lengths:
C1: C3 1.385, H5 1.080, C15 1.397
C3: C1 1.385, H2 1.082, C7 1.397
C7: C3 1.397, C8 1.392, C11 1.507
C8: C7 1.392, C18 1.389, H24 1.078
C9: N13 1.267, C22 1.501, O23 1.350
C10: N12 1.159, C15 1.433
C11: C7 1.507, N13 1.451, H17 1.095, H21 1.094
N12: C10 1.159
N13: C9 1.267, C11 1.451
C15: C1 1.397, C10 1.433, C18 1.394
C16: H6 1.084, H14 1.085, O23 1.430, H26 1.088
C18: H4 1.080, C8 1.389, C15 1.394
C22: C9 1.501, H19 1.090, H20 1.085, F25 1.387
O23: C9 1.350, C16 1.430
F25: C22 1.387

Double bond: C9=N13
Triple bond: C10#N12
Aromatic bonds: C1:C3, C1:C15, C3:C7, C7:C8, C8:C18, C15:C18

C9=N13 Z: O23 and C11 on the same side

SMILES: CO/C(CF)=N\Cc1ccc(C#N)cc1

Atoms in the order of the SMILES: C16, O23, C9, C22, F25, N13, C11, C7, C3, C1, C15, C10, N12, C18, C8